Calculated positions (bohr), relaxed positions (bohr), forces (hartree/bohr, ±0.00018) and work on the way back, half of force times distance (hartree), distorted molecules. Atoms in the order of the SMILES, hydrogens last

**OCC/C=C/C=C/[C@H]1CO1**

atom x y z x0 y0 z0 Fx Fy Fz work
O1 6.478 2.170 -0.440 6.362 2.110 -0.208 -0.0310 0.0207 0.0433 0.0062
C2 6.635 0.486 -2.325 6.704 0.428 -2.258 -0.0279 -0.0393 0.0074 0.0004
C3 4.501 -0.086 -3.902 4.279 0.072 -3.776 -0.1334 0.0815 -0.0213 0.0199
C4 2.372 -0.942 -2.039 2.259 -1.117 -2.201 -0.0342 -0.0745 -0.0114 0.0094
C5 0.180 0.236 -1.181 0.245 0.123 -1.290 0.0657 -0.0274 -0.0334 0.0055
C6 -1.808 -1.094 0.340 -1.670 -1.028 0.299 0.1657 -0.0615 -0.0750 0.0109
C7 -3.451 0.140 1.337 -3.665 0.231 1.220 -0.2160 0.0999 0.0997 0.0218
C8 -5.673 -1.041 2.929 -5.585 -0.934 2.851 -0.0013 0.2435 -0.0390 0.0145
C9 -7.159 0.651 4.770 -6.997 0.578 4.695 0.0061 -0.1387 -0.0128 0.0060
O10 -8.150 -0.137 2.401 -8.151 -0.181 2.382 -0.0032 -0.0143 -0.0006 0.0003
H11 5.163 1.498 0.601 4.908 1.549 0.722 -0.0059 0.0096 0.0142 0.0019
H12 7.192 -1.285 -1.825 7.394 -1.406 -1.595 0.0258 -0.0559 0.0355 0.0101
H13 8.015 1.131 -3.249 8.162 1.264 -3.441 0.1113 0.0471 -0.0896 0.0199
H14 3.435 2.008 -4.364 3.650 1.910 -4.464 0.0357 -0.0463 -0.0030 0.0063
H15 4.569 -1.124 -5.825 4.697 -1.116 -5.415 0.0073 0.0114 0.0422 0.0092
H16 2.376 -3.151 -1.781 2.505 -3.096 -1.707 0.0040 0.0404 0.0050 0.0016
H17 0.323 2.174 -1.941 -0.014 2.100 -1.775 -0.0274 -0.0008 0.0181 0.0061
H18 -1.497 -2.999 1.026 -1.444 -3.015 0.752 0.0050 -0.0054 -0.0140 0.0021
H19 -4.000 2.107 1.005 -3.939 2.213 0.770 0.0156 -0.0022 -0.0056 0.0010
H20 -5.332 -2.676 3.275 -5.361 -2.937 3.223 0.0205 -0.2060 0.0458 0.0254
H21 -6.728 2.426 4.826 -6.598 2.579 4.843 0.0247 0.1047 0.0088 0.0097
H22 -7.716 -0.395 6.497 -7.739 -0.325 6.374 -0.0072 0.0136 -0.0143 0.0014

Sum of the work: 0.1896 hartree. Energy above the relaxed shape: 0.1809 hartree

**FC(F)(F)O[C@H]1CC[C@H]([SiH3])C1**

atom x y z x0 y0 z0 Fx Fy Fz work
F1 -1.911 -3.461 5.025 -1.876 -3.393 4.951 0.0233 0.0216 -0.0004 0.0012
C2 -0.594 -1.344 5.531 -0.688 -1.254 5.620 -0.0208 0.0399 0.0628 0.0056
F3 -2.507 0.290 6.877 -2.406 0.146 6.846 0.0411 -0.0399 -0.0274 0.0054
F4 1.265 -1.804 7.338 1.124 -1.844 7.234 -0.0405 0.0015 -0.0412 0.0050
O5 0.398 0.002 3.683 0.339 -0.042 3.666 -0.0033 -0.0166 0.0009 0.0005
C6 -1.287 0.756 1.603 -1.397 0.626 1.640 -0.0342 -0.0857 0.0132 0.0077
C7 -0.506 3.130 0.621 -0.483 3.136 0.534 0.0175 0.0349 -0.0579 0.0028
C8 1.008 2.483 -1.961 0.960 2.468 -1.918 -0.0040 0.0050 0.0052 0.0002
C9 1.285 -0.490 -1.797 1.276 -0.424 -1.865 0.0254 0.0161 -0.0413 0.0018
Si10 1.802 -1.955 -5.080 1.744 -1.867 -5.055 0.0164 0.0257 0.0225 0.0009
C11 -1.082 -1.326 -0.584 -1.132 -1.281 -0.499 -0.0141 0.0207 0.0416 0.0026
H12 -3.220 0.700 2.268 -3.293 0.732 2.425 -0.0014 0.0038 0.0104 0.0009
H13 0.672 4.055 1.933 0.718 4.080 1.909 0.0151 0.0132 0.0138 0.0003
H14 -2.131 4.359 0.266 -2.083 4.370 0.152 0.0042 -0.0025 -0.0015 0.0002
H15 -0.211 3.026 -3.648 -0.166 3.024 -3.556 0.0160 -0.0063 0.0204 0.0013
H16 2.871 3.538 -2.093 2.763 3.447 -2.057 -0.0236 -0.0151 0.0006 0.0020
H17 2.900 -0.967 -0.584 2.893 -0.900 -0.667 -0.0031 0.0018 -0.0017 0.0001
H18 1.996 -4.636 -4.800 2.022 -4.639 -4.873 0.0057 -0.0179 -0.0010 0.0001
H19 3.950 -0.687 -6.382 4.015 -0.810 -6.288 0.0017 -0.0072 0.0039 0.0007
H20 -0.287 -1.390 -6.649 -0.489 -1.282 -6.630 -0.0234 0.0042 -0.0124 0.0025
H21 -1.091 -3.248 0.202 -1.083 -3.218 0.183 -0.0008 0.0070 -0.0039 0.0001
H22 -2.789 -0.994 -1.694 -2.767 -1.075 -1.749 0.0026 -0.0044 -0.0066 0.0004

Sum of the work: 0.0422 hartree. Energy above the relaxed shape: 0.0442 hartree

**Cc1ccc(C[C@H](Br)c2ccc(C#N)cc2)cc1**

atom x y z x0 y0 z0 Fx Fy Fz work
C1 -0.424 -8.259 -0.405 -0.612 -8.207 -0.403 -0.0829 0.0068 0.0503 0.0080
C2 -1.416 -5.633 -0.612 -1.415 -5.493 -0.610 0.0157 0.0597 -0.0225 0.0042
C3 -0.287 -3.868 -2.289 -0.144 -3.813 -2.186 0.0307 0.0005 0.0004 0.0022
C4 -0.982 -1.248 -2.498 -0.924 -1.314 -2.414 0.0415 -0.0246 -0.0225 0.0011
C5 -2.874 -0.448 -0.950 -3.001 -0.423 -1.068 -0.0191 0.0161 -0.0384 0.0037
C6 -3.818 2.162 -1.222 -3.789 2.307 -1.211 -0.0024 0.0691 -0.0138 0.0049
C7 -2.663 3.760 0.941 -2.648 3.800 0.985 0.0113 0.0080 0.0124 0.0005
Br8 -3.968 7.335 0.742 -3.942 7.274 0.878 0.0028 -0.0164 0.0023 0.0007
C9 0.239 3.852 0.989 0.186 3.793 0.978 -0.0357 -0.0313 0.0241 0.0017
C10 1.475 2.421 2.970 1.478 2.449 2.834 -0.0018 0.0795 -0.1121 0.0087
C11 3.939 2.300 2.819 4.094 2.256 2.774 0.1096 0.0060 0.0009 0.0083
C12 5.567 3.536 0.999 5.439 3.426 0.835 -0.1261 0.0116 -0.0362 0.0104
C13 8.063 3.209 0.692 8.138 3.221 0.747 0.1821 -0.0186 0.0096 0.0070
N14 10.369 3.001 0.630 10.319 3.046 0.670 -0.1118 0.0088 -0.0009 0.0030
C15 4.240 4.755 -1.025 4.159 4.796 -1.028 -0.0058 -0.0011 0.0120 0.0002
C16 1.523 4.881 -0.966 1.551 4.973 -0.946 0.0323 0.0342 -0.0314 0.0017
C17 -4.172 -2.193 0.447 -4.277 -2.099 0.517 -0.0424 0.0556 0.0411 0.0063
C18 -3.431 -4.553 0.752 -3.494 -4.596 0.742 -0.0031 -0.1099 0.0164 0.0024
H19 -1.846 -9.397 -1.340 -1.879 -9.428 -1.475 0.0062 -0.0118 -0.0085 0.0007
H20 -0.612 -8.840 1.615 -0.645 -8.845 1.554 0.0085 0.0025 -0.0137 0.0003
H21 1.357 -8.499 -1.042 1.289 -8.475 -1.137 0.0547 -0.0079 -0.0234 -0.0008
H22 1.497 -4.509 -3.216 1.478 -4.465 -3.250 -0.0195 0.0067 0.0002 0.0003
H23 0.071 0.110 -3.864 0.105 -0.039 -3.642 -0.0203 -0.0286 0.0277 0.0049
H24 -3.180 3.187 -3.045 -3.167 3.148 -2.987 -0.0041 -0.0241 0.0248 0.0012
H25 -5.902 2.640 -1.238 -5.840 2.477 -1.124 0.0188 -0.0217 0.0057 0.0027
H26 -3.207 3.002 2.810 -3.341 3.060 2.771 -0.0068 0.0081 -0.0099 0.0009
H27 0.549 1.517 4.250 0.430 1.521 4.324 -0.0606 -0.0528 0.0790 0.0064
H28 5.114 1.356 4.157 5.093 1.206 4.210 -0.0038 -0.0133 0.0154 0.0014
H29 5.338 5.571 -2.595 5.219 5.707 -2.515 -0.0092 -0.0036 0.0096 0.0007
H30 0.475 6.070 -2.438 0.562 6.053 -2.373 0.0176 -0.0230 0.0217 0.0017
H31 -5.762 -1.428 1.604 -5.904 -1.450 1.577 0.0106 -0.0113 -0.0118 -0.0005
H32 -4.560 -5.987 1.893 -4.518 -5.868 1.976 0.0129 0.0271 -0.0086 0.0015

Sum of the work: 0.0963 hartree. Energy above the relaxed shape: 0.0956 hartree

**CC[C@H](Br)CCN(C)C**

atom x y z x0 y0 z0 Fx Fy Fz work
C1 2.373 -4.714 4.399 2.373 -4.714 4.399 0.0000 0.0000 0.0005 0.0000
C2 2.637 -1.971 3.589 2.637 -1.971 3.589 -0.0003 -0.0001 -0.0001 0.0000
C3 1.638 -1.404 0.964 1.638 -1.404 0.964 -0.0001 0.0003 0.0002 0.0000
Br4 3.595 -3.309 -1.564 3.595 -3.309 -1.564 0.0000 0.0002 0.0001 0.0000
C5 1.734 1.386 0.320 1.734 1.386 0.320 0.0001 -0.0001 -0.0003 0.0000
C6 0.445 2.065 -2.158 0.445 2.065 -2.158 0.0004 0.0007 0.0007 0.0000
N7 -2.171 1.219 -2.266 -2.171 1.219 -2.266 0.0007 0.0008 0.0048 0.0000
C8 -3.775 2.680 -0.589 -3.775 2.680 -0.589 0.0199 -0.0085 0.0598 0.0000
C9 -3.110 1.392 -4.838 -3.110 1.392 -4.838 -0.0019 0.0005 0.0008 0.0000
H10 2.978 -4.955 6.352 2.978 -4.955 6.352 0.0000 0.0000 -0.0004 0.0000
H11 0.411 -5.331 4.263 0.411 -5.331 4.263 -0.0001 0.0001 -0.0001 0.0000
H12 3.510 -5.950 3.214 3.510 -5.950 3.214 0.0001 0.0000 -0.0001 0.0000
H13 1.565 -0.768 4.886 1.565 -0.768 4.886 0.0001 0.0000 0.0000 0.0000
H14 4.606 -1.366 3.706 4.606 -1.366 3.706 0.0002 -0.0001 0.0000 0.0000
H15 -0.274 -2.119 0.715 -0.274 -2.119 0.715 0.0000 -0.0001 0.0001 0.0000
H16 0.841 2.399 1.883 0.841 2.399 1.883 0.0006 -0.0001 -0.0003 0.0000
H17 3.696 2.016 0.255 3.696 2.016 0.255 0.0004 -0.0001 -0.0003 0.0000
H18 0.573 4.125 -2.452 0.573 4.125 -2.452 0.0001 -0.0003 0.0000 0.0000
H19 1.459 1.161 -3.705 1.459 1.161 -3.705 -0.0001 -0.0002 0.0000 0.0000
H20 -3.740 4.713 -1.048 -3.740 4.713 -1.048 0.0017 -0.0008 0.0041 0.0000
H21 -3.066 2.405 1.756 -3.184 2.452 1.366 -0.0236 0.0089 -0.0727 0.0158
H22 -5.716 2.016 -0.745 -5.716 2.016 -0.745 0.0010 -0.0010 0.0034 0.0000
H23 -3.100 3.346 -5.553 -3.100 3.346 -5.553 0.0001 0.0000 -0.0002 0.0000
H24 -5.044 0.690 -4.915 -5.044 0.690 -4.915 0.0002 0.0000 -0.0002 0.0000
H25 -1.946 0.236 -6.077 -1.946 0.236 -6.077 0.0003 -0.0002 0.0002 0.0000

Sum of the work: 0.0158 hartree. Energy above the relaxed shape: 0.0193 hartree